## Computed electron affinities of radicals (gas phase, 298.15 K, ±0.5 kcal/mol)

| radical | anion | electron affinity (kcal/mol) |
| --- | --- | --- |
| NCCNC(=O)[C](N)F | NCCNC(=O)[C-](N)F | 26.3 |
| O=[N+]([O-])C1CC[N]CC1 | O=[N+]([O-])C1CC[N-]CC1 | 32.3 |
| CC1OC[N]CC1O | CC1OC[N-]CC1O | 38.7 |
| [O]N1CC1C(F)F | [O-]N1CC1C(F)F | 39.9 |
| CC1OCNCC1[O] | CC1OCNCC1[O-] | 50.0 |
| FC(F)C[S] | FC(F)C[S-] | 56.8 |
| NCC[N]C(=O)C(N)F | NCC[N-]C(=O)C(N)F | 71.6 |